**Computed reaction energies (gas phase, 298.15 K, from a machine-learned potential, ±3 kJ/mol)**

reaction                                                                      type                                                               ΔH (kJ/mol)  Gibbs energy of reaction (kJ/mol)
C=Cc1cc(C#N)on1 -> C#Cc1cc(C#N)on1 + [H][H]                                   reverse of the hydrogenation of the C#C bond to C=C                190.8        153.7
C#Cc1noc(C#N)c1[N+](=O)[O-] + O -> C#Cc1cc(C#N)on1 + O[N+](=O)[O-]            reverse of the nitration of the aromatic ring with nitric acid     71.0         65.9
C=Cc1cc(C(=O)O)no1 -> C#Cc1cc(C(=O)O)no1 + [H][H]                             reverse of the hydrogenation of the C#C bond to C=C                191.1        153.9
C#Cc1cc(C)no1 + O=CO -> C#Cc1cc(C(=O)O)no1 + C                                reverse of the exchange of groups with methane                     -11.4        -1.7
C#Cc1cc(C(=O)O)no1 + CO -> C#Cc1cc(C(=O)OC)no1 + O                            reverse of the hydrolysis of the C(=O)-O bond                      -22.3        -18.1
C#C + COC(=O)c1cc(C)on1 -> C#Cc1cc(C(=O)OC)no1 + C                            reverse of the exchange of groups with methane                     -10.8        -9.2
C#Cc1cc(C(C)=NC)no1 + O -> C#Cc1cc(C(C)=O)no1 + CN                            reverse of the imine formation with methylamine                    12.1         7.7
C#Cc1cc(C(C)(O)C#N)no1 -> C#Cc1cc(C(C)=O)no1 + C#N                            reverse of the addition of hydrogen cyanide to the carbonyl group  30.8         -17.7
C#C + Cc1cc(C(F)(F)F)no1 -> C#Cc1cc(C(F)(F)F)no1 + C                          reverse of the exchange of groups with methane                     -8.7         -7.1
C#Cc1onc(C(F)(F)F)c1[N+](=O)[O-] + O -> C#Cc1cc(C(F)(F)F)no1 + O[N+](=O)[O-]  reverse of the nitration of the aromatic ring with nitric acid     75.7         68.7
C#Cc1cc(C(=O)O)no1 + N -> C#Cc1cc(C(N)=O)no1 + O                              reverse of the hydrolysis of the C(=O)-N bond                      -24.0        -25.9
C#C + Cc1cc(C(N)=O)no1 -> C#Cc1cc(C(N)=O)no1 + C                              reverse of the exchange of groups with methane                     -10.6        -8.9
C#Cc1onc(C)c1[N+](=O)[O-] + O -> C#Cc1cc(C)no1 + O[N+](=O)[O-]                reverse of the nitration of the aromatic ring with nitric acid     97.9         91.5
C#C + Cc1cc(C)on1 -> C#Cc1cc(C)no1 + C                                        reverse of the exchange of groups with methane                     -13.6        -12.3
C#Cc1cc(C2(Cl)CC2)no1 + Cl -> C#Cc1cc(C2CC2)no1 + ClCl                        reverse of the chlorination of a saturated carbon                  114.7        111.2
C#Cc1onc(C2CC2)c1Cl + Cl -> C#Cc1cc(C2CC2)no1 + ClCl                          reverse of the chlorination of the aromatic ring                   105.2        103.3
C#Cc1noc(C2CC2)c1[N+](=O)[O-] + O -> C#Cc1cc(C2CC2)on1 + O[N+](=O)[O-]        reverse of the nitration of the aromatic ring with nitric acid     102.8        96.1
C#Cc1noc(C2CC2)c1Cl + Cl -> C#Cc1cc(C2CC2)on1 + ClCl                          reverse of the chlorination of the aromatic ring                   103.5        100.4
C#Cc1onc(C=O)c1[N+](=O)[O-] + O -> C#Cc1cc(C=O)no1 + O[N+](=O)[O-]            reverse of the nitration of the aromatic ring with nitric acid     66.7         62.9
C#C + Cc1cc(C=O)no1 -> C#Cc1cc(C=O)no1 + C                                    reverse of the exchange of groups with methane                     -9.7         -8.3
C#Cc1cc(C)no1 + CC -> C#Cc1cc(CC)no1 + C                                      reverse of the exchange of groups with methane                     -9.8         -6.5
C#C + CCc1cc(C)on1 -> C#Cc1cc(CC)no1 + C                                      reverse of the exchange of groups with methane                     -13.8        -12.4
C#Cc1cc(C(C)Cl)on1 + Cl -> C#Cc1cc(CC)on1 + ClCl                              reverse of the chlorination of a saturated carbon                  115.1        111.8
C=Cc1cc(CC)on1 -> C#Cc1cc(CC)on1 + [H][H]                                     reverse of the hydrogenation of the C#C bond to C=C                186.5        149.3